# Geometry, calculated (isolated molecules, Å, at the energy minimum)

## c1cc2c(c(CO[C@H]3CC[C@@H]4CCCCCC[C@@H]4C3)c1)CCC2, C22H32O

Rotational constants (GHz): 0.519, 0.130, 0.119

55
c1cc2c(c(CO[C@H]3CC[C@@H]4CCCCCC[C@@H]4C3)c1)CCC2
H -2.51 1.88 0.21
H 4.06 -2.58 -1.57
H -3.12 4.90 2.38
C -2.21 4.37 2.12
H -1.60 0.24 1.76
H -3.14 2.42 2.22
H 1.87 -4.27 -2.82
C 3.65 -3.57 -1.76
C -0.17 -0.19 -1.27
C -0.35 -3.17 0.67
C 1.44 -3.44 -0.90
H 0.09 3.96 0.90
C -0.70 2.64 -0.63
H 4.41 -4.12 0.23
C -1.98 4.51 0.61
H -2.80 4.03 0.07
H 0.16 1.18 -2.86
H -1.39 4.88 2.64
H 1.24 2.96 -1.52
C 0.13 -3.04 -0.64
C 0.45 -3.70 1.68
H -0.24 4.71 -0.64
C -2.31 2.95 2.69
H -2.58 3.05 3.74
C 0.70 2.16 -1.01
C -0.74 -2.47 -1.73
H 2.38 -4.51 2.19
H -2.06 5.58 0.38
C 1.75 -4.10 1.41
C 0.64 0.92 -1.91
H 1.63 0.55 -2.14
H 2.00 -2.51 -2.78
H 0.06 -3.78 2.68
H -0.75 -3.13 -2.59
H 1.27 1.93 -0.10
H 4.27 -4.05 -2.51
C -1.49 1.53 0.08
H 0.36 -0.56 -0.39
H -2.12 -0.48 -0.38
C 2.24 -3.97 0.11
C 2.18 -3.42 -2.21
C -1.55 0.31 -0.86
H -1.76 -2.37 -1.37
C -0.64 3.99 0.09
C 3.59 -4.35 -0.44
H 3.61 -5.43 -0.63
H -2.09 0.59 -1.78
C -0.98 1.09 1.46
H 0.04 0.70 1.38
H -1.24 2.82 -1.57
H -0.16 2.79 2.54
O -0.25 -1.23 -2.23
H -0.89 1.56 3.52
H -1.36 -2.86 0.89
C -1.02 2.12 2.59

## c1cc2c(c(Cc3nnn[nH]3)n1)CCNC2, C10H12N6

Rotational constants (GHz): 1.102, 0.331, 0.276

28
c1cc2c(c(Cc3nnn[nH]3)n1)CCNC2
N -3.45 2.61 -2.15
N 0.62 2.00 0.31
C -1.65 1.29 0.67
H 0.09 -2.85 -1.00
H -2.26 0.42 0.87
H 3.53 0.36 0.02
C -0.19 0.94 0.46
H 3.11 -2.02 0.82
C 1.92 1.77 0.15
C -2.22 1.99 -0.51
C 2.47 0.50 0.13
H -1.71 1.95 1.53
N -2.44 3.40 -2.16
H -0.65 -3.70 0.37
C -0.70 -1.55 0.52
C 0.25 -0.39 0.42
C 2.19 -2.00 0.23
H -0.76 3.45 -0.94
H -1.04 -1.65 1.56
C -0.03 -2.85 0.10
H 1.62 -3.89 0.70
N 1.25 -2.95 0.78
N -3.35 1.70 -1.13
H -1.58 -1.37 -0.10
N -1.66 3.03 -1.14
H 2.55 2.64 0.03
H 2.46 -2.22 -0.81
C 1.62 -0.60 0.27

## c1cc2c(c(Nc3cccc4cnncc34)c1)CCCC2, C18H17N3

Rotational constants (GHz): 0.659, 0.179, 0.168

38
c1cc2c(c(Nc3cccc4cnncc34)c1)CCCC2
C 0.26 -2.96 -1.07
H -3.56 1.16 0.20
H -1.60 -0.23 0.06
C 0.46 -3.14 -2.41
H 0.40 -1.61 0.62
C -2.95 0.86 2.26
H 2.77 1.45 3.62
H 1.79 1.22 -3.09
C 0.94 -2.06 -3.18
H 0.26 -4.09 -2.89
C 1.62 0.21 -3.46
H -1.89 0.85 4.15
C 1.05 0.84 0.77
C 1.19 -0.82 -2.58
C -0.27 0.95 1.24
C 0.54 -1.72 -0.45
H -2.94 -0.23 2.23
H -2.66 2.49 0.90
C -1.86 1.36 3.19
H -0.10 -3.77 -0.46
C 2.13 1.03 1.61
C 1.18 -2.14 -4.58
H 1.02 -3.08 -5.09
H -1.17 1.30 -0.65
C 0.63 1.39 3.45
C 1.93 1.31 2.96
C -2.72 1.40 0.86
H 0.46 1.59 4.50
N 1.60 -1.15 -5.32
N 1.27 0.60 -0.61
C -1.43 0.82 0.29
H -3.93 1.16 2.64
C -0.47 1.21 2.60
H 3.14 0.94 1.22
C 1.00 -0.65 -1.18
N 1.82 0.07 -4.75
H -2.03 2.42 3.40
H 2.11 1.03 -0.97